Heats of reaction, computed (isolated molecules, 298.15 K, ±0.6 kcal/mol):

reaction: type, reaction enthalpy (kcal/mol)
COC(=O)n1cnnn1 + O ⇌ CO + O=C(O)n1cnnn1: hydrolysis of the C(=O)-O bond, 4.7
COC(=O)n1cnnn1 + ClCl ⇌ O=C(OCCl)n1cnnn1 + Cl: chlorination of a saturated carbon, -26.2
COC(=O)n1cnnn1 + ClCl ⇌ COC(=O)n1nnnc1Cl + Cl: chlorination of the aromatic ring, -21.4
COC(=O)n1cnnn1 + O[N+](=O)[O-] ⇌ COC(=O)n1nnnc1[N+](=O)[O-] + O: nitration of the aromatic ring with nitric acid, -11.6